**Bond strengths, computed (isolated molecules, 298.15 K, some bonds left out, ±0.6 kcal/mol)**

CC(=O)C1C=C(CC(=O)O)C1

| bond | radicals formed | bond dissociation enthalpy (kcal/mol) |
| --- | --- | --- |
| C-C | [CH3] (methyl radical) + O=[C]C1C=C(CC(=O)O)C1 | 84.5 |
| C-C | C[C]=O (acetyl radical) + O=C(O)CC1=C[CH]C1 | 75.4 |
| C-C | CC(=O)C1C=[C]C1 + [CH2]C(=O)O | 100.1 |
| C-C | [CH2]C1=CC(C(C)=O)C1 + O=[C]O | 77.4 |
| C-O | CC(=O)C1C=C(C[C]=O)C1 + [OH] (hydroxyl radical) | 109.1 |
| C-H | [CH2]C(=O)C1C=C(CC(=O)O)C1 + [H] (hydrogen atom) | 96.6 |
| C-H | CC(=O)[C]1C=C(CC(=O)O)C1 + [H] (hydrogen atom) | 83.8 |
| C-H | CC(=O)C1[C]=C(CC(=O)O)C1 + [H] (hydrogen atom) | 111.9 |
| C-H | CC(=O)C1C=C([CH]C(=O)O)C1 + [H] (hydrogen atom) | 81.3 |
| O-H | CC(=O)C1C=C(CC([O])=O)C1 + [H] (hydrogen atom) | 110.0 |
| C-H | CC(=O)C1[CH]C(CC(=O)O)=C1 + [H] (hydrogen atom) | 91.8 |

COC(=O)C1CCN(C=O)C1

| bond | radicals formed | bond dissociation enthalpy (kcal/mol) |
| --- | --- | --- |
| C-O | [CH3] (methyl radical) + [O]C(=O)C1CCN(C=O)C1 | 88.4 |
| C-O | C[O] (methoxy radical) + O=[C]C1CCN(C=O)C1 | 101.0 |
| C-C | CO[C]=O + O=CN1C[CH]CC1 | 91.6 |
| C-N | COC(=O)C1CC[N]C1 + [CH]=O (formyl radical) | 91.5 |
| C-H | COC(=O)[C]1CCN(C=O)C1 + [H] (hydrogen atom) | 91.5 |
| C-H | COC(=O)C1[CH]CN(C=O)C1 + [H] (hydrogen atom) | 99.4 |
| C-H | COC(=O)C1C[CH]N(C=O)C1 + [H] (hydrogen atom) | 91.9 |
| C-H | COC(=O)C1CCN([C]=O)C1 + [H] (hydrogen atom) | 94.1 |
| C-H | COC(=O)C1[CH]N(C=O)CC1 + [H] (hydrogen atom) | 90.9 |

CCc1nc(CO)ncc1C(=O)c1cc([N+](=O)[O-])ncn1

| bond | radicals formed | bond dissociation enthalpy (kcal/mol) |
| --- | --- | --- |
| C-C | [CH3] (methyl radical) + [CH2]c1nc(CO)ncc1C(=O)c1cc([N+](=O)[O-])ncn1 | 80.2 |
| C-C | [CH2]C (ethyl radical) + O=C(c1[c]nc(CO)nc1)c1cc([N+](=O)[O-])ncn1 | 98.8 |
| C-C | CCc1n[c]ncc1C(=O)c1cc([N+](=O)[O-])ncn1 + [CH2]O | 100.5 |
| C-O | [CH2]c1ncc(C(=O)c2cc([N+](=O)[O-])ncn2)c(CC)n1 + [OH] (hydroxyl radical) | 86.2 |
| C-C | CCc1[c]cnc(CO)n1 + O=[C]c1cc([N+](=O)[O-])ncn1 | 100.6 |
| C-C | CCc1nc(CO)ncc1[C]=O + O=[N+]([O-])c1c[c]ncn1 | 90.4 |
| C-H | [CH2]Cc1nc(CO)ncc1C(=O)c1cc([N+](=O)[O-])ncn1 + [H] (hydrogen atom) | 102.3 |
| C-H | C[CH]c1nc(CO)ncc1C(=O)c1cc([N+](=O)[O-])ncn1 + [H] (hydrogen atom) | 87.9 |
| C-H | CCc1nc([CH]O)ncc1C(=O)c1cc([N+](=O)[O-])ncn1 + [H] (hydrogen atom) | 78.2 |
| O-H | CCc1nc(C[O])ncc1C(=O)c1cc([N+](=O)[O-])ncn1 + [H] (hydrogen atom) | 109.5 |
| C-H | CCc1nc(CO)n[c]c1C(=O)c1cc([N+](=O)[O-])ncn1 + [H] (hydrogen atom) | 106.2 |
| C-H | CCc1nc(CO)ncc1C(=O)c1[c]c([N+](=O)[O-])ncn1 + [H] (hydrogen atom) | 118.5 |
| C-H | CCc1nc(CO)ncc1C(=O)c1cc([N+](=O)[O-])n[c]n1 + [H] (hydrogen atom) | 110.9 |

Nc1cnccc1Cc1ccccc1

| bond | radicals formed | bond dissociation enthalpy (kcal/mol) |
| --- | --- | --- |
| C-N | [NH2] (amino radical) + [c]1cnccc1Cc1ccccc1 | 105.9 |
| C-C | Nc1[c]ccnc1 + [CH2]c1ccccc1 (benzyl radical) | 92.9 |
| C-C | [CH2]c1ccncc1N + [c]1ccccc1 (phenyl radical) | 92.2 |
| N-H | [NH]c1cnccc1Cc1ccccc1 + [H] (hydrogen atom) | 91.2 |
| C-H | Nc1[c]nccc1Cc1ccccc1 + [H] (hydrogen atom) | 106.4 |
| C-H | Nc1cn[c]cc1Cc1ccccc1 + [H] (hydrogen atom) | 108.2 |
| C-H | Nc1cnc[c]c1Cc1ccccc1 + [H] (hydrogen atom) | 112.7 |
| C-H | Nc1cnccc1[CH]c1ccccc1 + [H] (hydrogen atom) | 85.4 |
| C-H | Nc1cnccc1Cc1[c]cccc1 + [H] (hydrogen atom) | 113.2 |
| C-H | Nc1cnccc1Cc1c[c]ccc1 + [H] (hydrogen atom) | 112.6 |
| C-H | Nc1cnccc1Cc1cc[c]cc1 + [H] (hydrogen atom) | 113.0 |